Conformers (computed, isolated molecules, atoms numbered as in the SMILES, hydrogens last, ±0.1 kcal/mol):

CC(=O)O[C@H]1CC[C@H]1Oc1ccccc1:

conformer	shape	energy above the lowest (kcal/mol)
1	C1-C2-O4-C5 175°; C2-O4-C5-C6 162°; C7-C8-O9-C10 177°; C8-O9-C10-C11 -171°	0.00
2	C1-C2-O4-C5 175°; C2-O4-C5-C6 -173°; C7-C8-O9-C10 -79°; C8-O9-C10-C11 180°	1.13
3	C1-C2-O4-C5 173°; C2-O4-C5-C6 176°; C7-C8-O9-C10 -161°; C8-O9-C10-C11 162°	1.50
4	C1-C2-O4-C5 -180°; C2-O4-C5-C6 76°; C7-C8-O9-C10 -177°; C8-O9-C10-C11 -6°	2.07
5	C1-C2-O4-C5 173°; C2-O4-C5-C6 175°; C7-C8-O9-C10 -77°; C8-O9-C10-C11 -178°	2.08

CC(=O)O[C@H]1CC[C@H]1P(C)C:

conformer	shape	energy above the lowest (kcal/mol)
1	C1-C2-O4-C5 -178°; C2-O4-C5-C6 74°; C7-C8-P9-C10 -79°	0.00
2	C1-C2-O4-C5 174°; C2-O4-C5-C6 178°; C7-C8-P9-C10 34°	0.29
3	C1-C2-O4-C5 175°; C2-O4-C5-C6 179°; C7-C8-P9-C10 -60°	0.40
4	C1-C2-O4-C5 180°; C2-O4-C5-C6 76°; C7-C8-P9-C10 -62°	1.47
5	C1-C2-O4-C5 -179°; C2-O4-C5-C6 76°; C7-C8-P9-C10 64°	2.06